Calculated electron affinities of radicals (isolated molecules, 298.15 K, machine-learned potential, ±0.02 eV)

{"radical": "CN(C)[CH]C(=O)Nc1cccc(C=O)c1", "anion": "CN(C)[CH-]C(=O)Nc1cccc(C=O)c1", "electron_affinity_ev": 1.698}
{"radical": "CN(C)[CH]C(=O)CCO", "anion": "CN(C)[CH-]C(=O)CCO", "electron_affinity_ev": 1.747}
{"radical": "CN(C)CC(=O)[CH]CO", "anion": "CN(C)CC(=O)[CH-]CO", "electron_affinity_ev": 2.196}
{"radical": "CN(C)CC(=O)CC[O]", "anion": "CN(C)CC(=O)CC[O-]", "electron_affinity_ev": 2.364}
{"radical": "CCc1cccc([S])c1CO", "anion": "CCc1cccc([S-])c1CO", "electron_affinity_ev": 2.733}
{"radical": "[NH]C(=O)c1cccc(C2CC2)n1", "anion": "[NH-]C(=O)c1cccc(C2CC2)n1", "electron_affinity_ev": 2.942}
{"radical": "C[Si](C)(C)C(C[O])Cc1snnc1F", "anion": "C[Si](C)(C)C(C[O-])Cc1snnc1F", "electron_affinity_ev": 2.992}
{"radical": "CN(C)CC(=O)[N]c1cccc(C=O)c1", "anion": "CN(C)CC(=O)[N-]c1cccc(C=O)c1", "electron_affinity_ev": 3.208}